**Heats of reaction (computed, isolated molecules, 298.15 K, from a machine-learned potential, ±3 kJ/mol)**

reaction,type,ΔH (kJ/mol),Gibbs energy of reaction (kJ/mol)
CC#CCC(O)=CP(C)C + ClCl (chlorine) = CC#CC(Cl)C(O)=CP(C)C + Cl (hydrogen chloride),chlorination of a saturated carbon,-102.4,-100.2
CC#CCC(O)=CP(C)C + Br (hydrogen bromide) = CC#CCC(O)C(Br)P(C)C,addition of hydrogen bromide to the C=C bond,-42.6,5.9
C[Si](C)(C)C1CCCCC1 (trimethylsilylcyclohexane) + ClCl (chlorine) = C[Si](C)(C)C1CCCCC1Cl + Cl (hydrogen chloride),chlorination of a saturated carbon,-136.7,-132.1
C[Si](C)(C)C1CCCCC1 (trimethylsilylcyclohexane) + ClCl (chlorine) = C[Si](C)(CCl)C1CCCCC1 + Cl (hydrogen chloride),chlorination of a saturated carbon,-107.2,-105.6